**Heats of reaction (calculated, isolated molecules, 298.15 K, machine-learned potential, ±0.03 eV)**

reaction: type, ΔH (eV), ΔG (eV)
NCc1ccc(S)nc1 + O[N+](=O)[O-] -> NCc1ccc(S)nc1[N+](=O)[O-] + O: nitration of the aromatic ring with nitric acid, -1.193, -1.120
NCc1ccc(S)nc1 + ClCl -> NCc1cnc(S)c(Cl)c1 + Cl: chlorination of the aromatic ring, -1.239, -1.206
NCc1ccc(S)nc1 + O[N+](=O)[O-] -> NCc1cnc(S)cc1[N+](=O)[O-] + O: nitration of the aromatic ring with nitric acid, -1.136, -1.052
NCc1ccc(S)nc1 + C -> CN + Cc1ccc(S)nc1: exchange of groups with methane, 0.182, 0.081
NCc1ccc(S)nc1 + ClCl -> NC(Cl)c1ccc(S)nc1 + Cl: chlorination of a saturated carbon, -1.459, -1.415
NCc1ccc(S)nc1 + ClCl -> NCc1cnc(S)cc1Cl + Cl: chlorination of the aromatic ring, -1.282, -1.246
CC(C)N1CC(C(N)=O)CC1=O + O -> CC(C)N1CC(C(=O)O)CC1=O + N: hydrolysis of the C(=O)-N bond, 0.057, 0.075
CC(C)N1CC(C(N)=O)CC1=O + ClCl -> CC(C)(Cl)N1CC(C(N)=O)CC1=O + Cl: chlorination of a saturated carbon, -1.310, -1.216
CC(C)N1CC(C(N)=O)CC1=O + C -> CC + CCN1CC(C(N)=O)CC1=O: exchange of groups with methane, 0.225, 0.171
CC(C)N1CC(C(N)=O)CC1=O + ClCl -> CC(C)N1C(=O)CC(C(N)=O)C1Cl + Cl: chlorination of a saturated carbon, -1.426, -1.381
CC(=O)Oc1nc([N+](=O)[O-])c[nH]1 + O -> CC(=O)O + O=[N+]([O-])c1c[nH]c(O)n1: hydrolysis of the C(=O)-O bond, -0.184, -0.248
CC(=O)Oc1nc([N+](=O)[O-])c[nH]1 + ClCl -> O=C(CCl)Oc1nc([N+](=O)[O-])c[nH]1 + Cl: chlorination of a saturated carbon, -0.929, -0.892
CC(=O)Oc1nc([N+](=O)[O-])c[nH]1 + 3 [H][H] -> CC(=O)Oc1nc(N)c[nH]1 + 2 O: reduction of the nitro group with hydrogen, -4.825, -4.700
CC(=O)Oc1nc([N+](=O)[O-])c[nH]1 + C -> CC + O=COc1nc([N+](=O)[O-])c[nH]1: exchange of groups with methane, 0.500, 0.489
CC(=O)Oc1nc([N+](=O)[O-])c[nH]1 + ClCl -> CC(=O)Oc1nc([N+](=O)[O-])c(Cl)[nH]1 + Cl: chlorination of the aromatic ring, -0.979, -0.959
CC(=O)Oc1nc([N+](=O)[O-])c[nH]1 + O[N+](=O)[O-] -> CC(=O)Oc1nc([N+](=O)[O-])c([N+](=O)[O-])[nH]1 + O: nitration of the aromatic ring with nitric acid, -0.756, -0.701
CCCC=NCC + C -> CC=NCC + CCC: exchange of groups with methane, 0.098, 0.037
CCCC=NCC + ClCl -> CCN=CC(Cl)CC + Cl: chlorination of a saturated carbon, -1.292, -1.249
CCCC=NCC + [H][H] -> CCCCNCC: hydrogenation of the C=N bond, -0.837, -0.462
CCCC=NCC + ClCl -> CCN=CCC(C)Cl + Cl: chlorination of a saturated carbon, -1.374, -1.335
COCCCCCC(N)=O + C -> CCCCC(N)=O + CCOC: exchange of groups with methane, 0.123, 0.027
COCCCCCC(N)=O + ClCl -> COCCC(Cl)CCC(N)=O + Cl: chlorination of a saturated carbon, -1.414, -1.381
COCCCCCC(N)=O + O -> COCCCCCC(=O)O + N: hydrolysis of the C(=O)-N bond, 0.040, 0.077
COCCCCCC(N)=O + ClCl -> COCC(Cl)CCCC(N)=O + Cl: chlorination of a saturated carbon, -1.327, -1.287
COCCCCCC(N)=O + C -> CC(N)=O + CCCCCOC: exchange of groups with methane, 0.144, -0.002
NC(=O)c1cccc2cc(C(=O)O)[nH]c12 + O[N+](=O)[O-] -> NC(=O)c1ccc([N+](=O)[O-])c2cc(C(=O)O)[nH]c12 + O: nitration of the aromatic ring with nitric acid, -1.260, -1.200
NC(=O)c1cccc2cc(C(=O)O)[nH]c12 + O -> N + O=C(O)c1cc2cccc(C(=O)O)c2[nH]1: hydrolysis of the C(=O)-N bond, 0.014, 0.024
NC(=O)c1cccc2cc(C(=O)O)[nH]c12 + ClCl -> NC(=O)c1ccc(Cl)c2cc(C(=O)O)[nH]c12 + Cl: chlorination of the aromatic ring, -1.289, -1.269
NC(=O)c1cccc2cc(C(=O)O)[nH]c12 + CO -> COC(=O)c1cc2cccc(C(N)=O)c2[nH]1 + O: esterification with methanol, -0.217, -0.167
NC(=O)c1cccc2cc(C(=O)O)[nH]c12 + C -> Cc1cc2cccc(C(N)=O)c2[nH]1 + O=CO: exchange of groups with methane, 0.381, 0.278
NC(=O)c1cccc2cc(C(=O)O)[nH]c12 -> NC(=O)c1cccc2cc[nH]c12 + O=C=O: loss of carbon dioxide, -0.139, -0.602
NC(=O)c1cccc2cc(C(=O)O)[nH]c12 + ClCl -> NC(=O)c1c(Cl)ccc2cc(C(=O)O)[nH]c12 + Cl: chlorination of the aromatic ring, -1.165, -1.136